Geometry and vibrations (computed, isolated molecules, Å, at the energy minimum):

N#CC/N=C\CC(=O)O, C5H6N2O2

Frequencies (harmonic, cm-1): 29, 55, 69, 157, 164, 262, 343, 406, 446, 498, 539, 619, 659, 680, 808, 919, 933, 983, 1011, 1023, 1096, 1166, 1231, 1253, 1298, 1356, 1381, 1429, 1440, 1493, 1712, 1825, 2294, 3043, 3045, 3093, 3122, 3157, 3770
Zero-point energy: 292 kJ/mol
Entropy at 298.15 K (vibrations below 60 cm^-1 counted as 60): 401.8 J/(mol K)
Rotational constants (GHz): 3.102, 0.890, 0.746

15
C5H6N2O2
N -3.056 -0.519 -0.120
C 0.242 0.498 0.345
H -0.689 0.612 0.909
H 1.736 3.111 1.363
C -0.963 -1.458 -1.392
H 1.423 -1.268 0.930
C 0.622 -0.953 0.269
C -2.148 -0.940 -0.698
H -1.260 -2.335 -1.961
C 1.292 1.329 1.034
H 0.040 0.926 -0.637
O 1.046 2.641 0.878
O 2.227 0.904 1.658
H -0.622 -0.701 -2.103
N 0.110 -1.847 -0.476

CC(=O)N[C@H]1NC[C@H](S(C)(=O)=O)CC[C@H]1NC(=O)c1ccncc1, C15H22N4O4S

Frequencies (harmonic, cm-1): 22, 25, 32, 41, 47, 52, 76, 87, 114, 130, 142, 159, 171, 185, 198, 217, 229, 242, 276, 286, 295, 319, 342, 360, 382, 393, 404, 414, 443, 463, 476, 485, 505, 521, 549, 586, 615, 617, 645, 674, 677, 688, 709, 725, 752, 771, 836, 855, 864, 867, 898, 900, 925, 961, 969, 973, 982, 992, 1008, 1010, 1016, 1025, 1043, 1064, 1072, 1086, 1116, 1120, 1121, 1148, 1160, 1174, 1196, 1205, 1214, 1245, 1247, 1256, 1275, 1281, 1316, 1318, 1336, 1349, 1354, 1362, 1366, 1371, 1380, 1394, 1398, 1412, 1416, 1438, 1439, 1460, 1466, 1478, 1484, 1492, 1502, 1505, 1517, 1528, 1543, 1589, 1606, 1649, 1713, 1719, 3001, 3015, 3035, 3037, 3048, 3052, 3060, 3063, 3109, 3113, 3120, 3144, 3155, 3164, 3175, 3178, 3180, 3194, 3219, 3496, 3565, 3630
Zero-point energy: 995 kJ/mol
Entropy at 298.15 K (vibrations below 60 cm^-1 counted as 60): 676.1 J/(mol K)
Rotational constants (GHz): 0.370, 0.110, 0.090

46
C15H22N4O4S
H 4.230 -1.141 -2.102
N 5.209 -3.656 -0.073
O 0.032 -2.445 2.327
N -2.546 0.274 0.544
S -2.914 3.452 -1.875
H -2.815 1.809 -3.576
C -0.536 -1.342 4.369
C 1.989 -0.873 -0.715
C 4.142 -3.659 0.729
H -1.154 -2.141 4.773
H -0.268 3.408 -0.760
H -2.439 0.393 -1.594
N 0.967 -0.849 0.170
C -0.503 -1.482 2.871
C 3.062 -2.793 0.591
H 2.239 -2.873 1.288
C -2.483 2.840 -3.477
C -0.607 2.378 -0.861
C -2.774 0.965 -0.722
O 2.031 -0.122 -1.681
H 0.867 -1.577 0.867
H -3.025 3.474 -4.175
C 3.085 -1.862 -0.444
H -3.355 -0.279 0.783
H -3.849 1.103 -0.817
H -0.424 -0.128 -1.155
H -0.929 -0.383 4.698
H -0.111 1.764 1.164
O -4.335 3.297 -1.725
C 5.216 -2.758 -1.063
C -0.176 0.001 -0.098
H -2.407 2.824 0.241
H -0.329 2.042 -1.864
C -2.123 2.350 -0.704
H 1.194 1.632 -0.006
C 0.126 1.485 0.135
C 4.189 -1.851 -1.289
H -1.486 -1.580 0.464
C -1.348 -0.526 0.728
H 6.087 -2.767 -1.705
O -2.315 4.746 -1.722
H -1.413 2.935 -3.636
H 4.147 -4.392 1.524
N -1.089 -0.489 2.167
H 0.472 -1.475 4.752
H -1.529 0.273 2.654

CC(=O)N[C@H]1NC[C@@H](S(C)(=O)=O)CC[C@H]1NC(=O)c1ccncc1, C15H22N4O4S

Frequencies (harmonic, cm-1): 16, 28, 32, 43, 47, 57, 65, 70, 94, 104, 132, 164, 188, 199, 208, 231, 235, 245, 275, 282, 316, 325, 339, 368, 377, 385, 395, 421, 450, 466, 474, 491, 504, 519, 582, 624, 635, 655, 667, 674, 685, 696, 718, 735, 766, 768, 804, 859, 865, 878, 895, 901, 908, 946, 972, 974, 988, 990, 993, 1008, 1010, 1017, 1031, 1062, 1078, 1087, 1102, 1114, 1138, 1149, 1164, 1178, 1179, 1196, 1238, 1244, 1256, 1260, 1266, 1273, 1302, 1312, 1334, 1349, 1351, 1357, 1360, 1364, 1380, 1395, 1397, 1409, 1414, 1426, 1439, 1463, 1464, 1481, 1486, 1490, 1498, 1502, 1519, 1525, 1544, 1570, 1606, 1647, 1726, 1738, 2980, 2989, 3046, 3048, 3055, 3060, 3061, 3088, 3092, 3098, 3115, 3146, 3151, 3166, 3174, 3177, 3179, 3214, 3218, 3515, 3534, 3628
Zero-point energy: 995 kJ/mol
Entropy at 298.15 K (vibrations below 60 cm^-1 counted as 60): 676.7 J/(mol K)
Rotational constants (GHz): 0.248, 0.181, 0.134

46
C15H22N4O4S
H -1.665 2.965 1.004
C 1.457 -2.714 -0.290
O -1.158 0.177 3.738
C -0.127 1.865 2.006
C 1.037 2.020 1.005
N -1.869 0.899 0.517
H 1.553 -0.336 4.505
H 3.781 -1.594 -2.456
H -2.235 1.905 2.290
H 0.518 -2.480 0.188
O 0.379 -0.754 2.021
N 0.415 -0.091 -0.928
H 1.592 2.485 -0.987
C -4.167 -0.883 -2.691
H 1.692 2.816 1.359
C -3.607 0.219 -1.831
H 1.638 1.109 1.001
N -2.251 0.268 -1.733
H 4.774 -3.789 -1.793
H -0.043 2.617 2.795
O -4.320 1.028 -1.257
C -1.609 1.233 -0.878
H 0.195 -0.500 -0.027
C 1.397 0.598 3.969
C 2.073 -1.851 -1.191
H 0.101 3.267 -0.507
C 3.286 -2.242 -1.747
C 2.084 -3.920 0.009
H 1.623 -4.609 0.704
H -3.397 -1.471 -3.184
H -2.858 0.700 0.590
H -1.699 -0.507 -2.057
H -4.776 -1.534 -2.067
H -0.001 1.421 -2.249
H -2.019 2.220 -1.128
O 2.001 0.108 -2.531
H 1.163 1.400 4.662
H 2.269 0.831 3.364
C 1.508 -0.525 -1.610
C -0.116 1.235 -1.181
C -1.546 1.969 1.450
C 3.829 -3.464 -1.378
S 0.007 0.315 2.914
C 0.661 2.332 -0.441
N 3.250 -4.304 -0.514
H -4.817 -0.438 -3.440